# Enthalpies of homolysis (calculated, isolated molecules, 298.15 K, some bonds left out, machine-learned potential, ±0.5 kcal/mol)

## CCOc1snnc1OC(F)(F)F

bond	radicals formed	enthalpy of homolysis (kcal/mol)
C-C	methyl radical ([CH3]) + [CH2]Oc1snnc1OC(F)(F)F	91.4
C-O	ethyl radical ([CH2]C) + [O]c1snnc1OC(F)(F)F	60.2
C-O	CC[O] + FC(F)(F)Oc1[c]snn1	104.5
C-O	CCOc1[c]nns1 + [O]C(F)(F)F	109.7
C-O	CCOc1snnc1[O] + F[C](F)F	72.4
C-F	CCOc1snnc1O[C](F)F + fluorine atom ([F])	128.0
C-H	[CH2]COc1snnc1OC(F)(F)F + hydrogen atom ([H])	102.8
C-H	C[CH]Oc1snnc1OC(F)(F)F + hydrogen atom ([H])	97.6

## N#Cc1cccc(NC(=O)CC(=O)O)c1

bond	radicals formed	enthalpy of homolysis (kcal/mol)
C-C	[C]#N + O=C(O)CC(=O)Nc1c[c]ccc1	133.5
C-N	N#Cc1c[c]ccc1 + [NH]C(=O)CC(=O)O	113.5
C-N	N#Cc1cccc([NH])c1 + O=[C]CC(=O)O	88.5
C-C	N#Cc1cccc(N[C]=O)c1 + [CH2]C(=O)O	85.0
C-C	[CH2]C(=O)Nc1cccc(C#N)c1 + O=[C]O	89.5
C-O	N#Cc1cccc(NC(=O)C[C]=O)c1 + hydroxyl radical ([OH])	111.0
C-H	N#Cc1[c]ccc(NC(=O)CC(=O)O)c1 + hydrogen atom ([H])	115.2
C-H	N#Cc1c[c]cc(NC(=O)CC(=O)O)c1 + hydrogen atom ([H])	113.3
C-H	N#Cc1cc[c]c(NC(=O)CC(=O)O)c1 + hydrogen atom ([H])	113.5
N-H	N#Cc1cccc([N]C(=O)CC(=O)O)c1 + hydrogen atom ([H])	99.9
C-H	N#Cc1cccc(NC(=O)[CH]C(=O)O)c1 + hydrogen atom ([H])	92.6
O-H	N#Cc1cccc(NC(=O)CC([O])=O)c1 + hydrogen atom ([H])	112.6
C-H	N#Cc1[c]c(NC(=O)CC(=O)O)ccc1 + hydrogen atom ([H])	115.3

## CC(=O)Nc1nc(C(=O)O)co1

bond	radicals formed	enthalpy of homolysis (kcal/mol)
C-C	methyl radical ([CH3]) + O=[C]Nc1nc(C(=O)O)co1	90.8
C-N	acetyl radical (C[C]=O) + [NH]c1nc(C(=O)O)co1	79.1
C-N	CC([NH])=O + O=C(O)c1co[c]n1	118.6
C-C	CC(=O)Nc1n[c]co1 + O=[C]O	111.2
C-O	CC(=O)Nc1nc([C]=O)co1 + hydroxyl radical ([OH])	109.3
C-H	[CH2]C(=O)Nc1nc(C(=O)O)co1 + hydrogen atom ([H])	97.9
N-H	CC(=O)[N]c1nc(C(=O)O)co1 + hydrogen atom ([H])	95.5
O-H	CC(=O)Nc1nc(C([O])=O)co1 + hydrogen atom ([H])	110.6
C-H	CC(=O)Nc1nc(C(=O)O)[c]o1 + hydrogen atom ([H])	123.2

## CS(=O)(=O)C=CC1CC1OC(F)(F)F

bond	radicals formed	enthalpy of homolysis (kcal/mol)
C-S	methyl radical ([CH3]) + O=[S](=O)C=CC1CC1OC(F)(F)F	72.3
C-S	C[S](=O)=O + [CH]=CC1CC1OC(F)(F)F	82.6
C-C	[CH]=CS(C)(=O)=O + FC(F)(F)OC1[CH]C1	111.9
C-O	CS(=O)(=O)C=CC1[CH]C1 + [O]C(F)(F)F	105.0
C-F	CS(=O)(=O)C=CC1CC1O[C](F)F + fluorine atom ([F])	128.1
C-H	[CH2]S(=O)(=O)C=CC1CC1OC(F)(F)F + hydrogen atom ([H])	104.1
C-H	CS(=O)(=O)[C]=CC1CC1OC(F)(F)F + hydrogen atom ([H])	112.1
C-H	CS(=O)(=O)C=[C]C1CC1OC(F)(F)F + hydrogen atom ([H])	110.2
C-H	CS(=O)(=O)C=C[C]1CC1OC(F)(F)F + hydrogen atom ([H])	97.1
C-H	CS(=O)(=O)C=CC1[CH]C1OC(F)(F)F + hydrogen atom ([H])	109.9
C-H	CS(=O)(=O)C=CC1C[C]1OC(F)(F)F + hydrogen atom ([H])	106.3

## C=CC(CC1CCC1)C(=O)O

bond	radicals formed	enthalpy of homolysis (kcal/mol)
C-C	vinyl radical ([CH]=C) + O=C(O)[CH]CC1CCC1	92.8
C-C	C=C[CH]C(=O)O + [CH2]C1CCC1	69.5
C-C	[CH2]C(C=C)C(=O)O + [CH]1CCC1	91.6
C-C	C=C[CH]CC1CCC1 + O=[C]O	77.0
C-O	C=CC([C]=O)CC1CCC1 + hydroxyl radical ([OH])	108.9
C-H	[CH]=CC(CC1CCC1)C(=O)O + hydrogen atom ([H])	111.4
C-H	C=[C]C(CC1CCC1)C(=O)O + hydrogen atom ([H])	109.1
C-H	C=C[C](CC1CCC1)C(=O)O + hydrogen atom ([H])	79.2
C-H	C=CC([CH]C1CCC1)C(=O)O + hydrogen atom ([H])	99.6
C-H	C=CC(C[C]1CCC1)C(=O)O + hydrogen atom ([H])	98.2
C-H	C=CC(CC1[CH]CC1)C(=O)O + hydrogen atom ([H])	100.6
C-H	C=CC(CC1C[CH]C1)C(=O)O + hydrogen atom ([H])	99.9
O-H	C=CC(CC1CCC1)C([O])=O + hydrogen atom ([H])	109.1

## C#Cc1ccc(C(=O)OC)cn1

bond	radicals formed	enthalpy of homolysis (kcal/mol)
C-C	[C]#C + COC(=O)c1cc[c]nc1	133.2
C-C	C#Cc1cc[c]cn1 + CO[C]=O	108.0
C-O	C#Cc1ccc([C]=O)cn1 + methoxy radical (C[O])	101.3
C-O	C#Cc1ccc(C([O])=O)cn1 + methyl radical ([CH3])	89.0
C-H	[C]#Cc1ccc(C(=O)OC)cn1 + hydrogen atom ([H])	133.7
C-H	C#Cc1[c]cc(C(=O)OC)cn1 + hydrogen atom ([H])	114.2
C-H	C#Cc1c[c]c(C(=O)OC)cn1 + hydrogen atom ([H])	113.7
C-H	C#Cc1ccc(C(=O)O[CH2])cn1 + hydrogen atom ([H])	99.4
C-H	C#Cc1ccc(C(=O)OC)[c]n1 + hydrogen atom ([H])	108.2

## OCC=Cc1cccs1

bond	radicals formed	enthalpy of homolysis (kcal/mol)
C-O	hydroxyl radical ([OH]) + [CH2]C=Cc1cccs1	73.4
C-C	[CH2]O + [CH]=Cc1cccs1	98.5
C-C	[CH]=CCO + [c]1cccs1	122.8
O-H	[O]CC=Cc1cccs1 + hydrogen atom ([H])	105.3
C-H	O[CH]C=Cc1cccs1 + hydrogen atom ([H])	75.1
C-H	OC[C]=Cc1cccs1 + hydrogen atom ([H])	110.2
C-H	OCC=[C]c1cccs1 + hydrogen atom ([H])	102.7
C-H	OCC=Cc1[c]ccs1 + hydrogen atom ([H])	115.7
C-H	OCC=Cc1c[c]cs1 + hydrogen atom ([H])	115.6
C-H	OCC=Cc1cc[c]s1 + hydrogen atom ([H])	117.6

## O=[N+]([O-])CCC(Cl)c1cccs1

bond	radicals formed	enthalpy of homolysis (kcal/mol)
C-C	[CH2][N+](=O)[O-] + [CH2]C(Cl)c1cccs1	90.8
C-C	[CH2]C[N+](=O)[O-] + Cl[CH]c1cccs1	75.9
C-Cl	O=[N+]([O-])CC[CH]c1cccs1 + chlorine atom ([Cl])	68.8
C-C	O=[N+]([O-])CC[CH]Cl + [c]1cccs1	105.2
C-H	O=[N+]([O-])[CH]CC(Cl)c1cccs1 + hydrogen atom ([H])	98.3
C-H	O=[N+]([O-])C[CH]C(Cl)c1cccs1 + hydrogen atom ([H])	100.0
C-H	O=[N+]([O-])CC[C](Cl)c1cccs1 + hydrogen atom ([H])	83.0
C-H	O=[N+]([O-])CCC(Cl)c1[c]ccs1 + hydrogen atom ([H])	115.9
C-H	O=[N+]([O-])CCC(Cl)c1c[c]cs1 + hydrogen atom ([H])	115.9
C-H	O=[N+]([O-])CCC(Cl)c1cc[c]s1 + hydrogen atom ([H])	117.8
C-N	O=[N+][O-] + [CH2]CC(Cl)c1cccs1	61.5